**Bonds broken and formed, computed (isolated molecules, 298.15 K, bond dissociation enthalpies in kcal/mol, ±0.5 kcal/mol)**

N#CC1CCC(CN)CC1 + N → NCN + N#CC1CCCCC1
Broken: C-C in N#CC1CCC(CN)CC1 81.8, N-H in N 107.2
Formed: C-N in NCN 81.9, C-H in N#CC1CCCCC1 99.2
ΔH = 189.0 - 181.1 = 7.9 kcal/mol